## Computed proton affinities (isolated molecules, 298.15 K, machine-learned potential, ±1.8 kJ/mol)

### C=CCC(=O)F

ion formed: atom; proton affinity (kJ/mol)
C=CCC(=[OH+])F: O; 742.9

### CCCC(=O)F

CCCC(=[OH+])F: O; 738.9